## Vibrations (calculated, gas phase, harmonic)

### C=CCCSSCC(=O)O, C6H10O2S2

Frequencies (harmonic, cm-1): 13, 31, 45, 64, 117, 159, 186, 211, 214, 269, 348, 405, 498, 519, 535, 559, 624, 647, 749, 768, 773, 883, 912, 927, 929, 1008, 1018, 1027, 1129, 1143, 1176, 1201, 1258, 1274, 1318, 1330, 1376, 1388, 1431, 1457, 1469, 1482, 1693, 1824, 3028, 3046, 3060, 3066, 3119, 3140, 3146, 3157, 3240, 3769
Zero-point energy: 4.226 eV
Entropy at 298.15 K (vibrations below 60 cm^-1 counted as 60): 465.0 J/(mol K)
Rotational constants (GHz): 1.292, 0.604, 0.468

### O[C@H](c1cccc(CCCc2nnns2)c1)[C@H]1CCS[C@H]1Br, C15H18BrN3OS2

Frequencies (harmonic, cm-1): 8, 17, 38, 40, 55, 57, 76, 94, 98, 124, 164, 192, 205, 213, 222, 246, 270, 288, 310, 348, 382, 395, 423, 431, 448, 489, 506, 532, 543, 560, 599, 610, 634, 658, 664, 674, 701, 718, 721, 753, 788, 806, 848, 873, 875, 901, 913, 916, 932, 938, 978, 997, 999, 1017, 1022, 1031, 1051, 1069, 1076, 1084, 1108, 1120, 1150, 1158, 1182, 1187, 1198, 1210, 1229, 1238, 1241, 1246, 1262, 1282, 1285, 1293, 1305, 1320, 1334, 1346, 1360, 1367, 1381, 1387, 1391, 1430, 1470, 1481, 1487, 1490, 1492, 1497, 1504, 1527, 1637, 1658, 3011, 3030, 3031, 3036, 3046, 3049, 3075, 3075, 3087, 3103, 3130, 3138, 3154, 3161, 3164, 3190, 3211, 3789
Zero-point energy: 8.576 eV
Entropy at 298.15 K (vibrations below 60 cm^-1 counted as 60): 638.9 J/(mol K)
Rotational constants (GHz): 0.374, 0.117, 0.105

### O[C@H](c1cccc(CCCc2nnns2)c1)[C@@H]1CCS[C@H]1Br, C15H18BrN3OS2

Frequencies (harmonic, cm-1): 21, 30, 37, 44, 51, 63, 92, 100, 118, 136, 166, 176, 190, 208, 226, 247, 292, 316, 325, 330, 366, 409, 436, 457, 471, 509, 520, 536, 555, 592, 599, 627, 643, 663, 666, 680, 701, 718, 730, 747, 770, 815, 847, 876, 884, 904, 921, 925, 938, 946, 970, 988, 998, 1004, 1017, 1041, 1048, 1057, 1074, 1090, 1103, 1116, 1148, 1163, 1182, 1185, 1199, 1202, 1231, 1234, 1249, 1259, 1267, 1276, 1285, 1301, 1312, 1328, 1338, 1354, 1358, 1366, 1374, 1391, 1408, 1440, 1467, 1473, 1482, 1483, 1492, 1496, 1504, 1526, 1634, 1654, 3026, 3036, 3041, 3045, 3065, 3073, 3079, 3081, 3087, 3100, 3128, 3138, 3147, 3165, 3174, 3185, 3200, 3735
Zero-point energy: 8.598 eV
Entropy at 298.15 K (vibrations below 60 cm^-1 counted as 60): 631.1 J/(mol K)
Rotational constants (GHz): 0.315, 0.147, 0.133